## Conformers, computed (gas phase, atoms numbered as in the SMILES, hydrogens last, ±0.1 kcal/mol)

### c1nc(OC[C@@H]2CCN[C@H]3OCC[C@H]3C2)cs1

conformer  shape                                                 energy above the lowest (kcal/mol)
1          N2-C3-O4-C5 15°; C3-O4-C5-C6 72°; O4-C5-C6-C7 179°    0.00
2          N2-C3-O4-C5 22°; C3-O4-C5-C6 96°; O4-C5-C6-C7 61°     0.08
3          N2-C3-O4-C5 -1°; C3-O4-C5-C6 179°; O4-C5-C6-C7 -61°   0.11
4          N2-C3-O4-C5 19°; C3-O4-C5-C6 72°; O4-C5-C6-C7 179°    0.42
5          N2-C3-O4-C5 -179°; C3-O4-C5-C6 180°; O4-C5-C6-C7 62°  1.67

### c1nc(OC[C@@H]2Cc3sccc3CO2)no1

conformer  shape                                                   energy above the lowest (kcal/mol)
1          N2-C3-O4-C5 179°; C3-O4-C5-C6 179°; O4-C5-C6-C7 -60°    0.00
2          N2-C3-O4-C5 180°; C3-O4-C5-C6 -180°; O4-C5-C6-C7 -167°  0.17
3          N2-C3-O4-C5 178°; C3-O4-C5-C6 80°; O4-C5-C6-C7 -167°    0.19
4          N2-C3-O4-C5 -179°; C3-O4-C5-C6 -79°; O4-C5-C6-C7 -53°   0.28
5          N2-C3-O4-C5 180°; C3-O4-C5-C6 180°; O4-C5-C6-C7 55°     0.71

### c1nc(SC[C@@H]2CCCCS2)nc2c1CCCC2

conformer  shape                                                                       energy above the lowest (kcal/mol)
1          N2-C3-S4-C5 6°; C3-S4-C5-C6 97°; S4-C5-C6-C7 -67°; C5 on C6 equatorial      0.00
2          N2-C3-S4-C5 -179°; C3-S4-C5-C6 76°; S4-C5-C6-C7 -169°; C5 on C6 equatorial  0.08
3          N2-C3-S4-C5 172°; C3-S4-C5-C6 -102°; S4-C5-C6-C7 -169°; C5 on C6 axial      0.69
4          N2-C3-S4-C5 0°; C3-S4-C5-C6 -179°; S4-C5-C6-C7 -66°; C5 on C6 equatorial    0.98
5          N2-C3-S4-C5 0°; C3-S4-C5-C6 -177°; S4-C5-C6-C7 64°; C5 on C6 equatorial     1.80

### c1nc2c(/N=N/c3nn[nH]n3)cncc2[nH]1

conformer  shape                               energy above the lowest (kcal/mol)
1          C3-C4-N5-N6 158°; N5-N6-C7-N8 -9°   0.00
2          C3-C4-N5-N6 156°; N5-N6-C7-N8 162°  0.09

### c1nc2c(S[C@@H]3CCNCNC3)c(NCc3ccon3)ccc2[nH]1

conformer  shape                                                                                                 energy above the lowest (kcal/mol)
1          C3-C4-S5-C6 88°; C4-S5-C6-C7 71°; C4-C13-N14-C15 -149°; C13-N14-C15-C16 52°; N14-C15-C16-C17 47°      0.00
2          C3-C4-S5-C6 61°; C4-S5-C6-C7 174°; C4-C13-N14-C15 -152°; C13-N14-C15-C16 54°; N14-C15-C16-C17 42°     0.17
3          C3-C4-S5-C6 95°; C4-S5-C6-C7 -71°; C4-C13-N14-C15 130°; C13-N14-C15-C16 -62°; N14-C15-C16-C17 77°     1.15
4          C3-C4-S5-C6 90°; C4-S5-C6-C7 96°; C4-C13-N14-C15 156°; C13-N14-C15-C16 -56°; N14-C15-C16-C17 159°     2.07
5          C3-C4-S5-C6 -95°; C4-S5-C6-C7 -161°; C4-C13-N14-C15 -153°; C13-N14-C15-C16 172°; N14-C15-C16-C17 50°  2.09

### c1nc2c([nH]1)[C@@H]1CC[C@@H]1CC2

conformer  shape                    energy above the lowest (kcal/mol)
1          differs in other angles  0.00
2          differs in other angles  1.19